# Computed reaction enthalpies from bond strengths (gas phase, 298.15 K, bond dissociation enthalpies in kJ/mol, ±2 kJ/mol)

C=CC1CCC(=O)C(C=C)C1 + chlorine (ClCl) → C=CC1CCC(=O)C(Cl)C1 + vinyl chloride (C=CCl): ΔH -86.1 kJ/mol
  broken: C-C in C=CC1CCC(=O)C(C=C)C1 381.5, Cl-Cl in chlorine (ClCl) 242.0
  formed: C-Cl in C=CC1CCC(=O)C(Cl)C1 313.6, C-Cl in vinyl chloride (C=CCl) 396.0